# Bond dissociation enthalpy by substituent, calculated (isolated molecules, 298.15 K, ±0.5 kcal/mol)

substituent: molecule | product | bond dissociation enthalpy (kcal/mol)
- acetyl: CC(=O)c1ccc(C=[N+]=[N-])cc1 | CC(=O)c1[c]cc(C=[N+]=[N-])cc1 + [H] | 111.8
- aminomethyl: [N-]=[N+]=Cc1ccc(CN)cc1 | [N-]=[N+]=Cc1c[c]c(CN)cc1 + [H] | 112.4
- H: diazomethylbenzene, [N-]=[N+]=Cc1ccccc1 | [N-]=[N+]=Cc1c[c]ccc1 + [H] | 112.6
- hydroxymethyl: [N-]=[N+]=Cc1ccc(CO)cc1 | [N-]=[N+]=Cc1c[c]c(CO)cc1 + [H] | 113.2
- trifluoromethyl: [N-]=[N+]=Cc1ccc(C(F)(F)F)cc1 | [N-]=[N+]=Cc1c[c]c(C(F)(F)F)cc1 + [H] | 114.1